Bond lengths and angles, calculated (isolated molecules, atoms numbered as in the SMILES, hydrogens last)

CS(=O)(=O)CCc1ccco1:

bond	length (Å)
C1-S2	1.767
S2=O3	1.434
S2=O4	1.436
S2-C5	1.783
C5-C6	1.526
C6-C7	1.484
C7:C8	1.356
C8:C9	1.434
C9:C10	1.354
C10:O11	1.363
O11:C7	1.366

angle	value (degrees)
C1-S2-O3	107.4
C1-S2-O4	108.3
C1-S2-C5	105.5
O3-S2-O4	120.1
O3-S2-C5	106.7
O4-S2-C5	107.9
S2-C5-C6	114.5
C5-C6-C7	113.5
C6-C7-C8	133.5
C6-C7-O11	116.4
C8-C7-O11	110.1
C7-C8-C9	106.4
C8-C9-C10	106.1
C9-C10-O11	110.5

C[S@](=O)CCF:

bond	length (Å)
C1-S2	1.795
S2=O3	1.484
S2-C4	1.816
C4-C5	1.508
C5-F6	1.391

angle	value (degrees)
C1-S2-O3	106.6
C1-S2-C4	98.9
O3-S2-C4	105.6
S2-C4-C5	113.6
C4-C5-F6	110.1

C[S@](=O)CCO:

bond	length (Å)
C1-S2	1.791
S2=O3	1.492
S2-C4	1.804
C4-C5	1.525
C5-O6	1.406

angle	value (degrees)
C1-S2-O3	106.8
C1-S2-C4	97.2
O3-S2-C4	106.1
S2-C4-C5	108.6
C4-C5-O6	111.8